Proton affinities of CN(C)c1ccc(C(C)(C)C)nc1 (calculated, isolated molecules, 298.15 K, from a machine-learned potential, ±0.6 kcal/mol)

ion formed	atom	proton affinity (kcal/mol)
CN(C)c1ccc(C(C)(C)C)[nH+]c1	N	238.3
C[NH+](C)c1ccc(C(C)(C)C)nc1	N	222.7